## Isomers, calculated (gas phase, 298.15 K)

### C15H16F2N2O2 (±1.3 kJ/mol)

{"isomer": "CO[C@@H]1C[C@@H](NC(=O)c2ccccc2C#N)C[C@H]1C(F)F", "delta_h_relative_to_the_lowest_isomer_listed_kj_per_mol": 14}
{"isomer": "CO[C@@H]1C[C@@H](NC(=O)c2ccccc2C#N)C[C@@H]1C(F)F", "delta_h_relative_to_the_lowest_isomer_listed_kj_per_mol": 14}
{"isomer": "CO[C@@H]1C[C@H](NC(=O)c2ccccc2C#N)C[C@@H]1C(F)F", "delta_h_relative_to_the_lowest_isomer_listed_kj_per_mol": 5}
{"isomer": "CO[C@@H]1C[C@H](NC(=O)c2ccccc2C#N)C[C@H]1C(F)F", "delta_h_relative_to_the_lowest_isomer_listed_kj_per_mol": 0}

### C6H7BrO (±0.8 kJ/mol)

{"isomer": "C#CC/C=C\\OCBr", "delta_h_relative_to_the_lowest_isomer_listed_kj_per_mol": 2}
{"isomer": "C#CC/C=C/OCBr", "delta_h_relative_to_the_lowest_isomer_listed_kj_per_mol": 0}

### C10H14O2 (±0.9 kJ/mol)

{"isomer": "C=C(/C=C\\C1CCC1)C(=O)OC", "delta_h_relative_to_the_lowest_isomer_listed_kj_per_mol": 5}
{"isomer": "C=C(/C=C/C1CCC1)C(=O)OC", "delta_h_relative_to_the_lowest_isomer_listed_kj_per_mol": 0}

### C15H20O (±1.1 kJ/mol)

{"isomer": "CC(=O)[C@@H]1CCCC[C@@H]1Cc1ccccc1", "delta_h_relative_to_the_lowest_isomer_listed_kj_per_mol": 3}
{"isomer": "CC(=O)[C@@H]1CCCC[C@H]1Cc1ccccc1", "delta_h_relative_to_the_lowest_isomer_listed_kj_per_mol": 0}

### C12H22N2OS (±1.1 kJ/mol)

{"isomer": "C=CN(C)C[C@@H](C)[C@@H]1S[C@@H](N)C[C@@H]1C(C)=O", "delta_h_relative_to_the_lowest_isomer_listed_kj_per_mol": 12}
{"isomer": "C=CN(C)C[C@@H](C)[C@@H]1S[C@H](N)C[C@@H]1C(C)=O", "delta_h_relative_to_the_lowest_isomer_listed_kj_per_mol": 9}
{"isomer": "C=CN(C)C[C@@H](C)[C@H]1S[C@@H](N)C[C@@H]1C(C)=O", "delta_h_relative_to_the_lowest_isomer_listed_kj_per_mol": 2}
{"isomer": "C=CN(C)C[C@@H](C)[C@@H]1S[C@@H](N)C[C@H]1C(C)=O", "delta_h_relative_to_the_lowest_isomer_listed_kj_per_mol": 0}

### C14H18N4O5 (±4 kJ/mol)

{"isomer": "C=Cc1cc(/C=N/OC(=O)OC)c([C@@H](COCC)C(N)=O)nn1", "delta_h_relative_to_the_lowest_isomer_listed_kj_per_mol": 297}
{"isomer": "C=C/C(=N/O)[C@@H]1N[C@@H](C(N)=O)[C@@H]([C@@H](O)/C=C/c2ncco2)CO1", "delta_h_relative_to_the_lowest_isomer_listed_kj_per_mol": 293}
{"isomer": "Cc1cc(O)c(OC(=O)[C@@H]2CCN[C@H](NCc3ccn[nH]3)O2)o1", "delta_h_relative_to_the_lowest_isomer_listed_kj_per_mol": 182}
{"isomer": "CC(=O)N[C@@H]1CN[C@@H]2OCO[C@@]21NC(=O)c1cccc(NO)c1", "delta_h_relative_to_the_lowest_isomer_listed_kj_per_mol": 104}
{"isomer": "CNc1nccc([C@@H](CNC(=O)[C@@]2(C=O)CCO2)C(=O)OC)n1", "delta_h_relative_to_the_lowest_isomer_listed_kj_per_mol": 71}
{"isomer": "COC(=O)[C@@]1(C(=O)O)CC[C@H](C(=O)Nc2ccccc2NN)N1", "delta_h_relative_to_the_lowest_isomer_listed_kj_per_mol": 0}